Electron affinities of radicals (calculated, isolated molecules, 298.15 K, machine-learned potential, ±0.5 kcal/mol):

{"radical": "N#C[CH]Oc1cccc(F)c1", "anion": "N#C[CH-]Oc1cccc(F)c1", "electron_affinity_kcal_per_mol": 42.4}